# Computed geometry (isolated molecules, Å, at the energy minimum)

42
C14H22ClNO3S
Cl 0.7540 0.4317 2.0334
H 0.8622 1.2751 -2.7569
C 1.5820 1.1408 -1.9469
H -3.3255 -3.8390 1.2664
H 1.9909 3.2690 -1.7368
O -0.5908 1.2672 -0.7951
H -2.3377 -4.0773 -0.8344
C 1.0839 2.8339 0.8971
C 1.4176 1.3661 0.6179
H 2.1805 0.2588 -2.1704
C -0.8017 2.6674 -0.6811
C -0.7835 -2.6625 -0.3974
H 3.0597 2.4096 -2.8323
C 0.7525 0.8189 -0.6790
H -3.9444 -2.2457 1.7376
C 0.6726 -0.7241 -0.6055
O -3.1598 -2.3218 -0.1168
C 2.9203 1.1214 0.6117
H 0.3201 -2.7415 1.4489
C -3.1273 -2.7595 1.2365
H 3.3288 1.4085 1.5792
H -1.8652 2.8104 -0.8584
N -0.5632 -1.2406 -0.5824
C -1.7898 -2.4525 1.8873
H -0.5576 4.2234 0.7782
O 1.6929 -1.3994 -0.6004
H -2.3211 -2.6669 -1.9181
H 1.4009 3.0532 1.9163
H -1.3400 -0.6032 -0.5156
H -1.7829 -2.8395 2.9075
C -0.6515 -3.0606 1.0737
C 2.5229 2.3312 -1.8882
H 1.6911 3.4569 0.2416
H -1.6623 -1.3703 1.9483
H -0.6909 -4.1517 1.1377
S 3.8040 2.1365 -0.6179
H -0.2518 3.1960 -1.4674
H -0.9956 2.6475 1.4421
C -0.3870 3.1499 0.6897
H -0.0400 -3.1921 -0.9933
C -2.1812 -2.9934 -0.8893
H 3.1140 0.0677 0.4327

Structure: O=C(N[C@H]1CCCOC1)[C@]12CCSC[C@@]1(Cl)CCCO2

42
C14H22ClNO3S
O -2.7551 1.9192 2.9748
H 0.9322 -2.3073 1.6991
C 1.1508 -1.2064 -0.0924
H 1.4319 -2.5288 -3.2962
C 2.9448 0.2134 -1.9144
H -1.1243 0.0820 -0.5160
H -1.8251 2.7421 -0.6732
H 2.6893 -2.4254 -2.0555
C -1.3487 1.5206 1.0398
H -2.7790 0.1574 1.8913
H -4.2509 3.2569 2.8425
C -3.7503 2.5476 2.1871
C -2.3439 2.2461 0.1481
C 1.6184 -2.5074 -2.2229
Cl -0.8196 -1.4161 -2.0943
C -2.0722 0.9226 2.2437
O 1.0680 0.3685 1.7116
C 0.7077 -2.4734 0.6441
H -4.4850 1.7990 1.8606
H -0.5973 2.2176 1.4136
C 1.4147 -3.7304 0.1664
O 2.5565 -1.1295 0.0740
H 1.3483 -0.0697 -3.3622
H -3.9364 3.6953 0.3808
S 1.0572 -4.0858 -1.5661
H -2.4911 4.0437 1.3273
H 2.7095 0.9293 0.1164
H 1.0611 -4.5941 0.7270
C 0.5096 -0.0259 0.7023
H 0.8814 0.8491 -1.9363
H -0.3713 -2.5874 0.5315
C 3.1384 0.0776 -0.4150
C -3.1453 3.2420 0.9796
C 1.4759 0.0011 -2.2815
H -1.3566 0.4627 2.9206
H 4.1919 0.0118 -0.1542
C 0.9299 -1.2715 -1.6323
H -3.0259 1.5100 -0.2919
H 3.2626 1.2068 -2.2339
H 3.5732 -0.5080 -2.4365
H 2.4901 -3.6436 0.3100
N -0.6657 0.4883 0.2830

Structure: O=C(N[C@H]1CCCOC1)[C@@]12CCSC[C@]1(Cl)CCCO2

34
C11H19NO3
H 3.0446 -0.7837 3.9344
C -0.6808 0.5585 -2.8364
H -1.9965 -1.7209 -3.7870
O -1.9882 1.0971 -2.7887
C -2.6194 -1.2596 -3.0187
C -0.5397 -0.5917 -1.8295
H 0.6173 -0.3657 4.1505
H -0.7472 0.1890 0.1544
H 1.2108 2.3741 2.9529
N -0.0870 -0.1385 -0.5311
H -3.5476 -1.8280 -2.9797
H 0.0120 1.3604 -2.5945
C 1.5367 0.5466 1.1350
H 0.2203 -1.2794 -2.2009
H -0.3762 1.7775 3.4676
H -1.7404 -2.3210 -1.3335
H -3.8953 0.4963 -2.9868
H 2.1718 1.4336 1.0150
H 1.6752 -1.4124 1.9697
H 3.2095 -0.7602 1.3889
C 2.2944 -0.5129 1.9247
O 0.3352 0.9156 1.7931
C 1.2198 0.0421 -0.2612
C 2.5792 -0.0034 3.3329
H -2.4864 -0.7785 -0.9359
C -1.8869 -1.3013 -1.6850
H 3.2896 0.8266 3.2786
H 1.4820 0.9468 4.9493
C -2.9227 0.2001 -3.3762
C 0.5917 1.4762 3.0737
H -2.9297 0.3384 -4.4624
H -0.4559 0.2036 -3.8485
C 1.2870 0.4803 3.9825
O 2.1230 -0.2056 -1.0469

Structure: O=C(N[C@H]1CCCOC1)[C@@H]1CCCCO1

35
C10H14N6O3S2
O -2.0714 0.1443 -1.9030
H 5.2435 -1.4228 0.8882
H 4.4245 -2.8730 1.4950
H 3.9607 -0.8236 2.9047
N -6.5180 2.0762 -3.0544
H -1.0388 -1.5382 -0.1085
C -2.2779 -0.0223 0.4567
H 4.0002 0.9034 1.1560
S -5.3332 2.1231 -4.2042
H 2.3830 0.9762 -0.6549
H 4.4144 -0.3829 -1.0195
C 4.2650 -1.8871 1.0645
H -4.6118 0.7628 -0.1608
H 2.5050 -1.5371 2.2294
C 0.1060 0.0905 0.2928
N -1.0362 -0.7071 0.4628
S -3.5474 -0.5687 1.6537
O 0.0964 1.2939 0.4704
C 3.4471 -0.8790 -0.8818
H -1.7289 0.9733 2.3110
N -4.1326 1.5588 -3.2750
H 1.2118 -1.6146 0.0248
H 3.0343 -1.1315 -1.8559
C -2.7692 0.3342 -0.9388
H -3.0284 1.8437 1.3574
H 2.3841 0.9017 1.8531
C 2.5109 0.0387 -0.1153
C -2.5153 0.9182 1.5751
C 3.0904 0.3084 1.2746
O 3.6235 -2.1025 -0.1871
N -4.0305 0.8868 -0.9781
N -6.0190 1.6289 -1.9507
C -4.6799 1.3457 -2.1006
N 1.2133 -0.6117 -0.0546
C 3.4242 -1.0067 1.9729

Structure: O=C(N[C@H]1CCCOC1)N[C@]1(C(=O)Nc2nnsn2)CS1